## Effects of one substituent (calculated, isolated molecules, 298.15 K, ±2 kJ/mol)

### Bond dissociation enthalpy

substituent: molecule | product | bond dissociation enthalpy (kJ/mol)
bromo: O=CCNS(=O)(=O)c1cccc(Br)c1 | [CH2]C=O + [NH]S(=O)(=O)c1cccc(Br)c1 | 344.9
dimethylamino: CN(C)c1cccc(S(=O)(=O)NCC=O)c1 | CN(C)c1cccc(S([NH])(=O)=O)c1 + [CH2]C=O | 345.3
trifluoromethyl: O=CCNS(=O)(=O)c1cccc(C(F)(F)F)c1 | [CH2]C=O + [NH]S(=O)(=O)c1cccc(C(F)(F)F)c1 | 346.8
methylsulfonyl: CS(=O)(=O)c1cccc(S(=O)(=O)NCC=O)c1 | CS(=O)(=O)c1cccc(S([NH])(=O)=O)c1 + [CH2]C=O | 350.8
mercapto: O=CCNS(=O)(=O)c1cccc(S)c1 | [CH2]C=O + [NH]S(=O)(=O)c1cccc(S)c1 | 354.6

dimethylamino: C#Cc1cccc(C(=O)CN(C)C)c1 | C#Cc1[c]ccc(C(=O)CN(C)C)c1 + [H] | 476.7
H: C#Cc1cccc(C(C)=O)c1 | C#Cc1[c]ccc(C(C)=O)c1 + [H] | 477.5
fluoro: C#Cc1cccc(C(=O)CF)c1 | C#Cc1[c]ccc(C(=O)CF)c1 + [H] | 477.5
acetoxy: C#Cc1cccc(C(=O)COC(C)=O)c1 | C#Cc1[c]ccc(C(=O)COC(C)=O)c1 + [H] | 477.7
hydroxy: C#Cc1cccc(C(=O)CO)c1 | C#Cc1[c]ccc(C(=O)CO)c1 + [H] | 477.9

### Oxime formation with NO

substituent: molecule | product | reaction enthalpy (kJ/mol)
carboxy: NC(=O)CC(=O)C(=O)O | NC(=O)CC(=NO)C(=O)O + O | -65.3
vinyl: C=CC(=O)CC(N)=O | C=CC(CC(N)=O)=NO + O | -56.6
H: NC(=O)CC=O | NC(=O)CC=NO + O | -56.1
benzyl: NC(=O)CC(=O)Cc1ccccc1 | NC(=O)CC(Cc1ccccc1)=NO + O | -51.2
aminomethyl: NCC(=O)CC(N)=O | NCC(CC(N)=O)=NO + O | -44.5